## Acidities, computed (isolated molecules, 298.15 K, ±0.4 kcal/mol)

### NC1=CC1

ion formed	atom	deprotonation enthalpy (kcal/mol)
[NH-]C1=CC1	N	367.4

### NC1=CC1c1ccco1

ion formed	atom	deprotonation enthalpy (kcal/mol)
[NH-]C1=CC1c1ccco1	N	359.8

### NCC1=CC1

ion formed	atom	deprotonation enthalpy (kcal/mol)
[NH-]CC1=CC1	N	393.0

### NCC1=CC1O

ion formed	atom	deprotonation enthalpy (kcal/mol)
NCC1=CC1[O-]	O	368.2
[NH-]CC1=CC1O	N	381.0

### NCC1C=C1

ion formed	atom	deprotonation enthalpy (kcal/mol)
[NH-]CC1C=C1	N	398.1

### NCC1C=C1B(O)O

ion formed	atom	deprotonation enthalpy (kcal/mol)
NCC1C=C1B([O-])O	O	355.1

### NCC1C=C1C(=O)O

ion formed	atom	deprotonation enthalpy (kcal/mol)
NCC1C=C1C(=O)[O-]	O	336.2

### NCC1C=C1CO

ion formed	atom	deprotonation enthalpy (kcal/mol)
NCC1C=C1C[O-]	O	367.2

### O=C(O)C1=CC1

ion formed	atom	deprotonation enthalpy (kcal/mol)
O=C([O-])C1=CC1	O	339.4

### O=C(O)CC1=CC1

ion formed	atom	deprotonation enthalpy (kcal/mol)
O=C([O-])CC1=CC1	O	341.2
O=C(O)[CH-]C1=CC1	C	348.7